One bond to hydrogen stretched or pressed: computed positions (Å) and forces (eV/Å, ±0.009); atoms in the order of the SMILES, hydrogens last

| molecule | bond | relaxed length (Å) | length (Å) | force on H, away from its neighbour (eV/Å) | energy above the relaxed shape (eV) |
| --- | --- | --- | --- | --- | --- |
| C#C[C@H]1CCC=C1C(F)F | C5–H15 | 1.08 | 1.31 | -3.89 | 0.52 |

C#C[C@H]1CCC=C1C(F)F

{"atoms": ["C", "C", "C", "C", "C", "C", "C", "C", "F", "F", "H", "H", "H", "H", "H", "H", "H", "H"],
 "positions": [[-0.79, 1.57, 2.5], [-0.78, 0.82, 1.56], [-0.73, -0.08, 0.41], [-1.29, 0.56, -0.89], [-0.46, -0.05, -2.03], [0.81, -0.45, -1.33], [0.67, -0.47, -0.01], [1.69, -0.87, 0.99], [2.85, -1.22, 0.39], [1.25, -1.96, 1.68], [-0.82, 2.23, 3.33], [-1.29, -0.99, 0.66], [-1.12, 1.63, -0.84], [-2.36, 0.39, -0.99], [-0.26, 0.79, -3.01], [-0.94, -0.94, -2.46], [1.72, -0.74, -1.85], [1.91, -0.09, 1.72]],
 "forces": [[0.01, 0.02, 0.02], [-0.01, 0.0, -0.02], [0.01, -0.02, 0.01], [0.0, 0.15, -0.11], [0.55, 2.18, -2.43], [0.04, 0.11, -0.15], [-0.05, 0.02, -0.03], [0.01, -0.02, 0.0], [0.01, 0.0, 0.0], [-0.01, 0.0, 0.01], [0.0, -0.01, -0.01], [0.01, 0.01, 0.0], [-0.01, -0.03, 0.01], [0.0, -0.01, -0.01], [-0.59, -2.54, 2.89], [0.05, 0.16, -0.16], [-0.01, -0.01, 0.0], [0.0, 0.0, 0.0]]}